**Conformers, calculated (isolated molecules, atoms numbered as in the SMILES, hydrogens last, ±0.4 kJ/mol)**

**C[C@@H](C=O)/C=C\C(F)(F)F**

conformer: shape | energy above the lowest (kJ/mol)
1: C1-C2-C3-O4 5°; C1-C2-C5-C6 138°; C5-C6-C7-F8 -65° | 0.00
2: C1-C2-C3-O4 115°; C1-C2-C5-C6 101°; C5-C6-C7-F8 68° | 0.59
3: C1-C2-C3-O4 -26°; C1-C2-C5-C6 -88°; C5-C6-C7-F8 -101° | 12.30
4: C1-C2-C3-O4 147°; C1-C2-C5-C6 -62°; C5-C6-C7-F8 101° | 17.20

**C[C@@H](C=O)/C=C/CC#N**

1: C1-C2-C3-O4 2°; C1-C2-C5-C6 127°; C5-C6-C7-C8 0° | 0.00
2: C1-C2-C3-O4 -3°; C1-C2-C5-C6 -2°; C5-C6-C7-C8 0° | 0.33
3: C1-C2-C3-O4 119°; C1-C2-C5-C6 114°; C5-C6-C7-C8 123° | 3.41
4: C1-C2-C3-O4 129°; C1-C2-C5-C6 4°; C5-C6-C7-C8 -124° | 4.14
5: C1-C2-C3-O4 123°; C1-C2-C5-C6 2°; C5-C6-C7-C8 -5° | 4.42